# Reaction enthalpies from bond strengths, calculated (gas phase, 298.15 K, bond dissociation enthalpies in kcal/mol, ±0.5 kcal/mol)

CC(=O)NC=[N+](C)[O-] + hydrogen chloride, Cl → C[N+]([O-])=CCl + acetamide, CC(N)=O: ΔH 14.9 kcal/mol
  broken: C-N in CC(=O)NC=[N+](C)[O-] 119.7, Cl-H in hydrogen chloride, Cl 103.0
  formed: C-Cl in C[N+]([O-])=CCl 96.2, N-H in acetamide, CC(N)=O 111.6